Electron affinities of radicals (calculated, gas phase, 298.15 K, ±2 kJ/mol)

radical: anion | electron affinity (kJ/mol)
CC(=O)c1cccc(C[NH])c1: CC(=O)c1cccc(C[NH-])c1 | 123.2
[CH2]C(=O)c1cccc(CN)c1: [CH2-]C(=O)c1cccc(CN)c1 | 206.6